# Effects of one substituent (computed, isolated molecules, 298.15 K, ±0.5 kcal/mol)

## Bond dissociation enthalpy

{"substituent": "methoxy", "molecule": "COc1ccccc1[N+](=O)[O-]", "product": "COc1c[c]ccc1[N+](=O)[O-] + [H]", "bond_dissociation_enthalpy_kcal_per_mol": 112.9}
{"substituent": "H", "molecule": "nitrobenzene (O=[N+]([O-])c1ccccc1)", "product": "O=[N+]([O-])c1cc[c]cc1 + [H]", "bond_dissociation_enthalpy_kcal_per_mol": 113.4}
{"substituent": "bromo", "molecule": "O=[N+]([O-])c1ccccc1Br", "product": "O=[N+]([O-])c1cc[c]cc1Br + [H]", "bond_dissociation_enthalpy_kcal_per_mol": 113.5}
{"substituent": "methoxycarbonyl", "molecule": "COC(=O)c1ccccc1[N+](=O)[O-]", "product": "COC(=O)c1c[c]ccc1[N+](=O)[O-] + [H]", "bond_dissociation_enthalpy_kcal_per_mol": 113.7}
{"substituent": "acetoxy", "molecule": "CC(=O)Oc1ccccc1[N+](=O)[O-]", "product": "CC(=O)Oc1c[c]ccc1[N+](=O)[O-] + [H]", "bond_dissociation_enthalpy_kcal_per_mol": 113.3}
{"substituent": "methylsulfonyl", "molecule": "CS(=O)(=O)c1ccccc1[N+](=O)[O-]", "product": "CS(=O)(=O)c1c[c]ccc1[N+](=O)[O-] + [H]", "bond_dissociation_enthalpy_kcal_per_mol": 113.9}
{"substituent": "hydroxymethyl", "molecule": "O=[N+]([O-])c1ccccc1CO", "product": "O=[N+]([O-])c1cc[c]cc1CO + [H]", "bond_dissociation_enthalpy_kcal_per_mol": 113.3}
{"substituent": "dimethylamino", "molecule": "CN(C)c1ccccc1[N+](=O)[O-]", "product": "CN(C)c1c[c]ccc1[N+](=O)[O-] + [H]", "bond_dissociation_enthalpy_kcal_per_mol": 112.5}
{"substituent": "tert-butyl", "molecule": "CC(C)(C)c1ccccc1[N+](=O)[O-]", "product": "CC(C)(C)c1c[c]ccc1[N+](=O)[O-] + [H]", "bond_dissociation_enthalpy_kcal_per_mol": 113.0}
{"substituent": "methylthio", "molecule": "CSc1ccccc1[N+](=O)[O-]", "product": "CSc1c[c]ccc1[N+](=O)[O-] + [H]", "bond_dissociation_enthalpy_kcal_per_mol": 113.2}
{"substituent": "vinyl", "molecule": "C=Cc1ccccc1[N+](=O)[O-]", "product": "C=Cc1c[c]ccc1[N+](=O)[O-] + [H]", "bond_dissociation_enthalpy_kcal_per_mol": 113.2}
{"substituent": "trifluoromethyl", "molecule": "O=[N+]([O-])c1ccccc1C(F)(F)F", "product": "O=[N+]([O-])c1cc[c]cc1C(F)(F)F + [H]", "bond_dissociation_enthalpy_kcal_per_mol": 114.0}
{"substituent": "cyclopropyl", "molecule": "O=[N+]([O-])c1ccccc1C1CC1", "product": "O=[N+]([O-])c1cc[c]cc1C1CC1 + [H]", "bond_dissociation_enthalpy_kcal_per_mol": 113.1}
{"substituent": "hydroxy", "molecule": "O=[N+]([O-])c1ccccc1O", "product": "O=[N+]([O-])c1cc[c]cc1O + [H]", "bond_dissociation_enthalpy_kcal_per_mol": 113.1}
{"substituent": "mercapto", "molecule": "O=[N+]([O-])c1ccccc1S", "product": "O=[N+]([O-])c1cc[c]cc1S + [H]", "bond_dissociation_enthalpy_kcal_per_mol": 113.4}
{"substituent": "chloro", "molecule": "O=[N+]([O-])c1ccccc1Cl", "product": "O=[N+]([O-])c1cc[c]cc1Cl + [H]", "bond_dissociation_enthalpy_kcal_per_mol": 113.6}
{"substituent": "acetamido", "molecule": "CC(=O)Nc1ccccc1[N+](=O)[O-]", "product": "CC(=O)Nc1c[c]ccc1[N+](=O)[O-] + [H]", "bond_dissociation_enthalpy_kcal_per_mol": 113.0}
{"substituent": "carboxy", "molecule": "O=C(O)c1ccccc1[N+](=O)[O-]", "product": "O=C(O)c1c[c]ccc1[N+](=O)[O-] + [H]", "bond_dissociation_enthalpy_kcal_per_mol": 113.8}
{"substituent": "isopropyl", "molecule": "CC(C)c1ccccc1[N+](=O)[O-]", "product": "CC(C)c1c[c]ccc1[N+](=O)[O-] + [H]", "bond_dissociation_enthalpy_kcal_per_mol": 113.0}
{"substituent": "cyano", "molecule": "N#Cc1ccccc1[N+](=O)[O-]", "product": "N#Cc1c[c]ccc1[N+](=O)[O-] + [H]", "bond_dissociation_enthalpy_kcal_per_mol": 114.1}
{"substituent": "acetyl", "molecule": "CC(=O)c1ccccc1[N+](=O)[O-]", "product": "CC(=O)c1c[c]ccc1[N+](=O)[O-] + [H]", "bond_dissociation_enthalpy_kcal_per_mol": 113.4}
{"substituent": "fluoro", "molecule": "O=[N+]([O-])c1ccccc1F", "product": "O=[N+]([O-])c1cc[c]cc1F + [H]", "bond_dissociation_enthalpy_kcal_per_mol": 113.6}
{"substituent": "ethyl", "molecule": "CCc1ccccc1[N+](=O)[O-]", "product": "CCc1c[c]ccc1[N+](=O)[O-] + [H]", "bond_dissociation_enthalpy_kcal_per_mol": 113.1}
{"substituent": "carbamoyl", "molecule": "NC(=O)c1ccccc1[N+](=O)[O-]", "product": "NC(=O)c1c[c]ccc1[N+](=O)[O-] + [H]", "bond_dissociation_enthalpy_kcal_per_mol": 113.6}
{"substituent": "amino", "molecule": "Nc1ccccc1[N+](=O)[O-]", "product": "Nc1c[c]ccc1[N+](=O)[O-] + [H]", "bond_dissociation_enthalpy_kcal_per_mol": 112.9}
{"substituent": "nitro", "molecule": "O=[N+]([O-])c1ccccc1[N+](=O)[O-]", "product": "O=[N+]([O-])c1c[c]ccc1[N+](=O)[O-] + [H]", "bond_dissociation_enthalpy_kcal_per_mol": 114.2}
{"substituent": "ethynyl", "molecule": "C#Cc1ccccc1[N+](=O)[O-]", "product": "C#Cc1c[c]ccc1[N+](=O)[O-] + [H]", "bond_dissociation_enthalpy_kcal_per_mol": 113.5}
{"substituent": "benzyl", "molecule": "O=[N+]([O-])c1ccccc1Cc1ccccc1", "product": "O=[N+]([O-])c1cc[c]cc1Cc1ccccc1 + [H]", "bond_dissociation_enthalpy_kcal_per_mol": 113.2}
{"substituent": "methyl", "molecule": "Cc1ccccc1[N+](=O)[O-]", "product": "Cc1c[c]ccc1[N+](=O)[O-] + [H]", "bond_dissociation_enthalpy_kcal_per_mol": 113.2}
{"substituent": "phenyl", "molecule": "O=[N+]([O-])c1ccccc1-c1ccccc1", "product": "O=[N+]([O-])c1cc[c]cc1-c1ccccc1 + [H]", "bond_dissociation_enthalpy_kcal_per_mol": 113.2}
{"substituent": "formyl", "molecule": "O=Cc1ccccc1[N+](=O)[O-]", "product": "O=Cc1c[c]ccc1[N+](=O)[O-] + [H]", "bond_dissociation_enthalpy_kcal_per_mol": 113.5}
{"substituent": "aminomethyl", "molecule": "NCc1ccccc1[N+](=O)[O-]", "product": "NCc1c[c]ccc1[N+](=O)[O-] + [H]", "bond_dissociation_enthalpy_kcal_per_mol": 113.1}

## Deprotonation enthalpy

{"substituent": "carboxy", "molecule": "C=CCS(=O)(=O)NCC(=O)O", "product": "C=CCS(=O)(=O)[N-]CC(=O)O", "deprotonation_enthalpy_kcal_per_mol": 328.4}
{"substituent": "vinyl", "molecule": "C=CCNS(=O)(=O)CC=C", "product": "C=CC[N-]S(=O)(=O)CC=C", "deprotonation_enthalpy_kcal_per_mol": 344.1}
{"substituent": "methyl", "molecule": "C=CCS(=O)(=O)NCC", "product": "C=CCS(=O)(=O)[N-]CC", "deprotonation_enthalpy_kcal_per_mol": 346.3}
{"substituent": "benzyl", "molecule": "C=CCS(=O)(=O)NCCc1ccccc1", "product": "C=CCS(=O)(=O)[N-]CCc1ccccc1", "deprotonation_enthalpy_kcal_per_mol": 343.7}
{"substituent": "trifluoromethyl", "molecule": "C=CCS(=O)(=O)NCC(F)(F)F", "product": "C=CCS(=O)(=O)[N-]CC(F)(F)F", "deprotonation_enthalpy_kcal_per_mol": 336.0}
{"substituent": "carbamoyl", "molecule": "C=CCS(=O)(=O)NCC(N)=O", "product": "C=CCS(=O)(=O)[N-]CC(N)=O", "deprotonation_enthalpy_kcal_per_mol": 334.3}
{"substituent": "methoxycarbonyl", "molecule": "C=CCS(=O)(=O)NCC(=O)OC", "product": "C=CCS(=O)(=O)[N-]CC(=O)OC", "deprotonation_enthalpy_kcal_per_mol": 341.6}
{"substituent": "fluoro", "molecule": "C=CCS(=O)(=O)NCF", "product": "C=CCS(=O)(=O)[N-]CF", "deprotonation_enthalpy_kcal_per_mol": 337.8}
{"substituent": "isopropyl", "molecule": "C=CCS(=O)(=O)NCC(C)C", "product": "C=CCS(=O)(=O)[N-]CC(C)C", "deprotonation_enthalpy_kcal_per_mol": 344.9}
{"substituent": "nitro", "molecule": "C=CCS(=O)(=O)NC[N+](=O)[O-]", "product": "C=CCS(=O)(=O)[N-]C[N+](=O)[O-]", "deprotonation_enthalpy_kcal_per_mol": 328.2}
{"substituent": "aminomethyl", "molecule": "C=CCS(=O)(=O)NCCN", "product": "C=CCS(=O)(=O)[N-]CCN", "deprotonation_enthalpy_kcal_per_mol": 343.3}
{"substituent": "phenyl", "molecule": "C=CCS(=O)(=O)NCc1ccccc1", "product": "C=CCS(=O)(=O)[N-]Cc1ccccc1", "deprotonation_enthalpy_kcal_per_mol": 343.0}
{"substituent": "tert-butyl", "molecule": "C=CCS(=O)(=O)NCC(C)(C)C", "product": "C=CCS(=O)(=O)[N-]CC(C)(C)C", "deprotonation_enthalpy_kcal_per_mol": 344.2}
{"substituent": "amino", "molecule": "C=CCS(=O)(=O)NCN", "product": "C=CCS(=O)(=O)[N-]CN", "deprotonation_enthalpy_kcal_per_mol": 343.1}
{"substituent": "mercapto", "molecule": "C=CCS(=O)(=O)NCS", "product": "C=CCS(=O)(=O)[N-]CS", "deprotonation_enthalpy_kcal_per_mol": 338.7}
{"substituent": "hydroxymethyl", "molecule": "C=CCS(=O)(=O)NCCO", "product": "C=CCS(=O)(=O)[N-]CCO", "deprotonation_enthalpy_kcal_per_mol": 338.8}
{"substituent": "cyano", "molecule": "C=CCS(=O)(=O)NCC#N", "product": "C=CCS(=O)(=O)[N-]CC#N", "deprotonation_enthalpy_kcal_per_mol": 333.2}
{"substituent": "H", "molecule": "C=CCS(=O)(=O)NC", "product": "C=CCS(=O)(=O)[N-]C", "deprotonation_enthalpy_kcal_per_mol": 347.1}
{"substituent": "methoxy", "molecule": "C=CCS(=O)(=O)NCOC", "product": "C=CCS(=O)(=O)[N-]COC", "deprotonation_enthalpy_kcal_per_mol": 343.1}
{"substituent": "formyl", "molecule": "C=CCS(=O)(=O)NCC=O", "product": "C=CCS(=O)(=O)[N-]CC=O", "deprotonation_enthalpy_kcal_per_mol": 338.3}
{"substituent": "acetyl", "molecule": "C=CCS(=O)(=O)NCC(C)=O", "product": "C=CCS(=O)(=O)[N-]CC(C)=O", "deprotonation_enthalpy_kcal_per_mol": 338.6}
{"substituent": "acetoxy", "molecule": "C=CCS(=O)(=O)NCOC(C)=O", "product": "C=CCS(=O)(=O)[N-]COC(C)=O", "deprotonation_enthalpy_kcal_per_mol": 337.3}
{"substituent": "ethynyl", "molecule": "C#CCNS(=O)(=O)CC=C", "product": "C#CC[N-]S(=O)(=O)CC=C", "deprotonation_enthalpy_kcal_per_mol": 341.9}
{"substituent": "acetamido", "molecule": "C=CCS(=O)(=O)NCNC(C)=O", "product": "C=CCS(=O)(=O)[N-]CNC(C)=O", "deprotonation_enthalpy_kcal_per_mol": 339.5}
{"substituent": "cyclopropyl", "molecule": "C=CCS(=O)(=O)NCC1CC1", "product": "C=CCS(=O)(=O)[N-]CC1CC1", "deprotonation_enthalpy_kcal_per_mol": 345.3}
{"substituent": "dimethylamino", "molecule": "C=CCS(=O)(=O)NCN(C)C", "product": "C=CCS(=O)(=O)[N-]CN(C)C", "deprotonation_enthalpy_kcal_per_mol": 342.6}
{"substituent": "hydroxy", "molecule": "C=CCS(=O)(=O)NCO", "product": "C=CCS(=O)(=O)[N-]CO", "deprotonation_enthalpy_kcal_per_mol": 340.5}
{"substituent": "methylthio", "molecule": "C=CCS(=O)(=O)NCSC", "product": "C=CCS(=O)(=O)[N-]CSC", "deprotonation_enthalpy_kcal_per_mol": 339.7}
{"substituent": "methylsulfonyl", "molecule": "C=CCS(=O)(=O)NCS(C)(=O)=O", "product": "C=CCS(=O)(=O)[N-]CS(C)(=O)=O", "deprotonation_enthalpy_kcal_per_mol": 328.9}
{"substituent": "ethyl", "molecule": "C=CCS(=O)(=O)NCCC", "product": "C=CCS(=O)(=O)[N-]CCC", "deprotonation_enthalpy_kcal_per_mol": 345.4}